**Heats of reaction, computed (gas phase, 298.15 K, ±0.8 kcal/mol)**

reaction	heat of reaction (kcal/mol)
NC(O)(CC(=O)O)Cc1ccco1 + nitric acid (O[N+](=O)[O-]) → NC(O)(CC(=O)O)Cc1occc1[N+](=O)[O-] + water (O)	-28.1
NC(O)(CC(=O)O)Cc1ccco1 + methanol (CO) → COC(=O)CC(N)(O)Cc1ccco1 + water (O)	-5.4
NC(O)(CC(=O)O)Cc1ccco1 + methylamine (CN) → CNC(=O)CC(N)(O)Cc1ccco1 + water (O)	-7.8
NC(O)(CC(=O)O)Cc1ccco1 → NC(=CC(=O)O)Cc1ccco1 + water (O)	4.2
NC(O)(CC(=O)O)Cc1ccco1 → NC(=Cc1ccco1)CC(=O)O + water (O)	8.9
NC(O)(CC(=O)O)Cc1ccco1 + chlorine (ClCl) → NC(O)(Cc1ccco1)C(Cl)C(=O)O + hydrogen chloride (Cl)	-24.0
NC(O)(CC(=O)O)Cc1ccco1 + chlorine (ClCl) → NC(O)(CC(=O)O)Cc1ccc(Cl)o1 + hydrogen chloride (Cl)	-26.6
NC(O)(CC(=O)O)Cc1ccco1 + methane (C) → 2-ethylfuran (CCc1ccco1) + NC(O)CC(=O)O	7.4